Reaction enthalpies from bond strengths, computed (isolated molecules, 298.15 K, bond dissociation enthalpies in kJ/mol, ±1.9 kJ/mol)

Oc1noc(Cl)n1 + hydrogen chloride (Cl) -> Clc1noc(Cl)n1 + water (O)
Broken: C-O in Oc1noc(Cl)n1 505.1, Cl-H in hydrogen chloride (Cl) 431.1
Formed: C-Cl in Clc1noc(Cl)n1 414.1, O-H in water (O) 496.4
ΔH = 936.2 - 910.5 = 25.7 kJ/mol